# Computed reaction enthalpies from bond strengths (gas phase, 298.15 K, bond dissociation enthalpies in kcal/mol, machine-learned potential, ±0.5 kcal/mol)

O=C(O)CC=CCCl + bromine (BrBr) -> O=C(O)Br + ClCC=CCBr: ΔH -1.1 kcal/mol
  broken: C-C in O=C(O)CC=CCCl 77.4, Br-Br in bromine (BrBr) 46.0
  formed: C-Br in O=C(O)Br 68.8, C-Br in ClCC=CCBr 55.7